# Bond strengths, computed (isolated molecules, 298.15 K, some bonds left out, machine-learned potential, ±2 kJ/mol)

## C#Cc1ncccc1C1CC1

| bond | radicals formed | bond dissociation enthalpy (kJ/mol) |
| --- | --- | --- |
| C-C | [C]#C + [c]1ncccc1C1CC1 | 550.0 |
| C-H | [C]#Cc1ncccc1C1CC1 + hydrogen atom ([H]) | 547.6 |
| C-C | C#Cc1[c]cccn1 + [CH]1CC1 | 475.3 |
| C-H | C#Cc1nc[c]cc1C1CC1 + hydrogen atom ([H]) | 473.7 |
| C-H | C#Cc1ncc[c]c1C1CC1 + hydrogen atom ([H]) | 464.9 |
| C-H | C#Cc1ncccc1C1[CH]C1 + hydrogen atom ([H]) | 451.2 |
| C-H | C#Cc1n[c]ccc1C1CC1 + hydrogen atom ([H]) | 450.2 |
| C-H | C#Cc1ncccc1[C]1CC1 + hydrogen atom ([H]) | 404.9 |

## CS(=O)(=O)C1NC(=O)C1CF

| bond | radicals formed | bond dissociation enthalpy (kJ/mol) |
| --- | --- | --- |
| C-F | [CH2]C1C(=O)NC1S(C)(=O)=O + fluorine atom ([F]) | 468.0 |
| N-H | CS(=O)(=O)C1[N]C(=O)C1CF + hydrogen atom ([H]) | 453.0 |
| C-H | [CH2]S(=O)(=O)C1NC(=O)C1CF + hydrogen atom ([H]) | 438.0 |
| C-H | CS(=O)(=O)C1NC(=O)C1[CH]F + hydrogen atom ([H]) | 419.5 |
| C-H | CS(=O)(=O)C1NC(=O)[C]1CF + hydrogen atom ([H]) | 416.0 |
| C-H | CS(=O)(=O)[C]1NC(=O)C1CF + hydrogen atom ([H]) | 403.1 |
| C-C | CS(=O)(=O)C1[CH]C(=O)N1 + [CH2]F | 384.5 |
| C-S | methyl radical ([CH3]) + O=C1NC([S](=O)=O)C1CF | 300.5 |
| C-S | C[S](=O)=O + O=C1N[CH]C1CF | 288.2 |

## c1cc(C2CC2)nc(C2CC2)n1

| bond | radicals formed | bond dissociation enthalpy (kJ/mol) |
| --- | --- | --- |
| C-H | [c]1cnc(C2CC2)nc1C1CC1 + hydrogen atom ([H]) | 479.4 |
| C-C | [c]1nccc(C2CC2)n1 + [CH]1CC1 | 473.1 |
| C-C | [c]1ccnc(C2CC2)n1 + [CH]1CC1 | 463.8 |
| C-H | [CH]1CC1c1ccnc(C2CC2)n1 + hydrogen atom ([H]) | 456.3 |
| C-H | [CH]1CC1c1nccc(C2CC2)n1 + hydrogen atom ([H]) | 456.0 |
| C-H | [c]1cc(C2CC2)nc(C2CC2)n1 + hydrogen atom ([H]) | 444.2 |
| C-H | c1cc(C2CC2)nc([C]2CC2)n1 + hydrogen atom ([H]) | 433.2 |
| C-H | c1cc([C]2CC2)nc(C2CC2)n1 + hydrogen atom ([H]) | 428.7 |

## C=Cc1cncc(O)c1

| bond | radicals formed | bond dissociation enthalpy (kJ/mol) |
| --- | --- | --- |
| C-C | vinyl radical ([CH]=C) + Oc1c[c]cnc1 | 486.2 |
| C-H | C=Cc1[c]c(O)cnc1 + hydrogen atom ([H]) | 472.1 |
| C-O | C=Cc1c[c]cnc1 + hydroxyl radical ([OH]) | 465.3 |
| C-H | [CH]=Cc1cncc(O)c1 + hydrogen atom ([H]) | 465.0 |
| C-H | C=Cc1[c]ncc(O)c1 + hydrogen atom ([H]) | 449.8 |
| C-H | C=Cc1cn[c]c(O)c1 + hydrogen atom ([H]) | 444.9 |
| C-H | C=[C]c1cncc(O)c1 + hydrogen atom ([H]) | 433.5 |
| O-H | C=Cc1cncc([O])c1 + hydrogen atom ([H]) | 371.0 |

## C#CC=CC(C=O)COC

| bond | radicals formed | bond dissociation enthalpy (kJ/mol) |
| --- | --- | --- |
| C-C | [C]#C + [CH]=CC(C=O)COC | 583.0 |
| C-H | [C]#CC=CC(C=O)COC + hydrogen atom ([H]) | 545.0 |
| C-H | C#CC=[C]C(C=O)COC + hydrogen atom ([H]) | 466.0 |
| C-H | C#C[C]=CC(C=O)COC + hydrogen atom ([H]) | 429.6 |
| C-H | C#CC=CC(C=O)CO[CH2] + hydrogen atom ([H]) | 404.1 |
| C-H | C#CC=CC([CH]OC)C=O + hydrogen atom ([H]) | 398.0 |
| C-C | [CH]=CC#C + COC[CH]C=O | 394.6 |
| C-H | C#CC=CC([C]=O)COC + hydrogen atom ([H]) | 377.5 |
| C-O | C#CC=CC([CH2])C=O + methoxy radical (C[O]) | 359.2 |
| C-O | C#CC=CC(C=O)C[O] + methyl radical ([CH3]) | 352.5 |
| C-H | C#CC=C[C](C=O)COC + hydrogen atom ([H]) | 324.1 |
| C-C | C#CC=C[CH]COC + formyl radical ([CH]=O) | 275.0 |
| C-C | C#CC=C[CH]C=O + [CH2]OC | 266.1 |

## OOCB(O)O

| bond | radicals formed | bond dissociation enthalpy (kJ/mol) |
| --- | --- | --- |
| B-O | O[B]COO + hydroxyl radical ([OH]) | 621.9 |
| O-H | [O]B(O)COO + hydrogen atom ([H]) | 472.9 |
| C-H | OO[CH]B(O)O + hydrogen atom ([H]) | 368.6 |
| O-H | [O]OCB(O)O + hydrogen atom ([H]) | 347.3 |
| C-O | [O]O + [CH2]B(O)O | 258.7 |
| O-O | hydroxyl radical ([OH]) + [O]CB(O)O | 160.8 |

## CC(=O)CCOCCF

| bond | radicals formed | bond dissociation enthalpy (kJ/mol) |
| --- | --- | --- |
| C-F | [CH2]COCCC(C)=O + fluorine atom ([F]) | 470.7 |
| C-H | CC(=O)CCOC[CH]F + hydrogen atom ([H]) | 418.9 |
| C-H | [CH2]C(=O)CCOCCF + hydrogen atom ([H]) | 402.3 |
| C-H | CC(=O)C[CH]OCCF + hydrogen atom ([H]) | 400.1 |
| C-H | CC(=O)CCO[CH]CF + hydrogen atom ([H]) | 395.6 |
| C-H | CC(=O)[CH]COCCF + hydrogen atom ([H]) | 389.8 |
| C-C | [CH2]OCCC(C)=O + [CH2]F | 369.0 |
| C-O | [CH2]CC(C)=O + [O]CCF | 361.6 |
| C-O | CC(=O)CC[O] + [CH2]CF | 360.2 |
| C-C | methyl radical ([CH3]) + O=[C]CCOCCF | 355.8 |
| C-C | acetyl radical (C[C]=O) + [CH2]COCCF | 353.3 |
| C-C | [CH2]C(C)=O + [CH2]OCCF | 341.3 |